# Computed conformers (isolated molecules, atoms numbered as in the SMILES, hydrogens last, ±0.1 kcal/mol)

## CP(C)[C@@H]1CC[C@@H](c2ccncc2)CC1

{"conformer": "1", "shape": "C1-P2-C4-C5 -69°; C6-C7-C8-C9 -118°; P2 on C4 equatorial; C8 on C7 equatorial", "relative_energy_kcal_per_mol": 0.00}
{"conformer": "2", "shape": "C1-P2-C4-C5 46°; C6-C7-C8-C9 -118°; P2 on C4 equatorial; C8 on C7 equatorial", "relative_energy_kcal_per_mol": 1.05}
{"conformer": "3", "shape": "C1-P2-C4-C5 -162°; C6-C7-C8-C9 71°", "relative_energy_kcal_per_mol": 6.24}
{"conformer": "4", "shape": "C1-P2-C4-C5 -174°; C6-C7-C8-C9 -126°", "relative_energy_kcal_per_mol": 7.68}

## O=NOCCCCl

{"conformer": "1", "shape": "O1-N2-O3-C4 -179°; N2-O3-C4-C5 123°; O3-C4-C5-C6 -63°; C4-C5-C6-Cl7 -64°", "relative_energy_kcal_per_mol": 0.00}
{"conformer": "2", "shape": "O1-N2-O3-C4 178°; N2-O3-C4-C5 -93°; O3-C4-C5-C6 -60°; C4-C5-C6-Cl7 -65°", "relative_energy_kcal_per_mol": 0.03}
{"conformer": "3", "shape": "O1-N2-O3-C4 -178°; N2-O3-C4-C5 90°; O3-C4-C5-C6 180°; C4-C5-C6-Cl7 -64°", "relative_energy_kcal_per_mol": 0.86}
{"conformer": "4", "shape": "O1-N2-O3-C4 -178°; N2-O3-C4-C5 100°; O3-C4-C5-C6 172°; C4-C5-C6-Cl7 64°", "relative_energy_kcal_per_mol": 0.92}
{"conformer": "5", "shape": "O1-N2-O3-C4 -180°; N2-O3-C4-C5 -180°; O3-C4-C5-C6 62°; C4-C5-C6-Cl7 177°", "relative_energy_kcal_per_mol": 1.38}

## CC(=O)c1ccc(C2CC2)nc1

{"conformer": "1", "shape": "C1-C2-C4-C5 -178°; C6-C7-C8-C9 -146°", "relative_energy_kcal_per_mol": 0.00}
{"conformer": "2", "shape": "C1-C2-C4-C5 180°; C6-C7-C8-C9 35°", "relative_energy_kcal_per_mol": 1.72}
{"conformer": "3", "shape": "C1-C2-C4-C5 0°; C6-C7-C8-C9 36°", "relative_energy_kcal_per_mol": 2.64}

## COC(=O)[C@](N)(C#N)CSC

{"conformer": "1", "shape": "C1-O2-C3-O4 0°; O2-C3-C5-N6 53°; C3-C5-N6-H15 -63°; C3-C5-C9-S10 -177°; C5-C9-S10-C11 -93°", "relative_energy_kcal_per_mol": 0.00}
{"conformer": "2", "shape": "C1-O2-C3-O4 2°; O2-C3-C5-N6 -162°; C3-C5-N6-H15 -47°; C3-C5-C9-S10 -177°; C5-C9-S10-C11 -95°", "relative_energy_kcal_per_mol": 0.14}
{"conformer": "3", "shape": "C1-O2-C3-O4 -2°; O2-C3-C5-N6 -168°; C3-C5-N6-H15 -33°; C3-C5-C9-S10 -50°; C5-C9-S10-C11 -86°", "relative_energy_kcal_per_mol": 0.33}
{"conformer": "4", "shape": "C1-O2-C3-O4 -1°; O2-C3-C5-N6 25°; C3-C5-N6-H15 61°; C3-C5-C9-S10 -67°; C5-C9-S10-C11 108°", "relative_energy_kcal_per_mol": 1.34}
{"conformer": "5", "shape": "C1-O2-C3-O4 -1°; O2-C3-C5-N6 -179°; C3-C5-N6-H15 72°; C3-C5-C9-S10 -58°; C5-C9-S10-C11 -176°", "relative_energy_kcal_per_mol": 1.65}

## CS(=O)(=O)[C@]1([C@@H](O)c2ccncc2)CN(B(O)O)Cc2c[nH]nc21

{"conformer": "1", "shape": "C1-S2-C5-C6 -150°; S2-C5-C6-O7 176°; C5-C6-O7-H29 -173°; C5-C6-C8-C9 98°; C14-N15-B16-O17 167°; hydrogen bond O18-H···O4 1.97 Å", "relative_energy_kcal_per_mol": 0.00}
{"conformer": "2", "shape": "C1-S2-C5-C6 -64°; S2-C5-C6-O7 67°; C5-C6-O7-H29 47°; C5-C6-C8-C9 -76°; C14-N15-B16-O17 -166°; hydrogen bond O7-H···N23 1.98 Å", "relative_energy_kcal_per_mol": 2.03}
{"conformer": "3", "shape": "C1-S2-C5-C6 -73°; S2-C5-C6-O7 64°; C5-C6-O7-H29 50°; C5-C6-C8-C9 -77°; C14-N15-B16-O17 -22°; hydrogen bond O7-H···N23 2.02 Å; hydrogen bond O17-H···O4 1.93 Å", "relative_energy_kcal_per_mol": 3.92}
{"conformer": "4", "shape": "C1-S2-C5-C6 -154°; S2-C5-C6-O7 169°; C5-C6-O7-H29 -64°; C5-C6-C8-C9 -102°; C14-N15-B16-O17 -2°", "relative_energy_kcal_per_mol": 5.52}
{"conformer": "5", "shape": "C1-S2-C5-C6 -70°; S2-C5-C6-O7 59°; C5-C6-O7-H29 -179°; C5-C6-C8-C9 103°; C14-N15-B16-O17 22°", "relative_energy_kcal_per_mol": 6.13}

## OCC[C@H](F)[C@@H]1CO1

{"conformer": "1", "shape": "H9-O1-C2-C3 -82°; O1-C2-C3-C4 78°; C2-C3-C4-F5 63°; C3-C4-C6-C7 143°; hydrogen bond O1-H···O8 1.96 Å", "relative_energy_kcal_per_mol": 0.00}
{"conformer": "2", "shape": "H9-O1-C2-C3 171°; O1-C2-C3-C4 -65°; C2-C3-C4-F5 -62°; C3-C4-C6-C7 -91°", "relative_energy_kcal_per_mol": 0.91}
{"conformer": "3", "shape": "H9-O1-C2-C3 177°; O1-C2-C3-C4 55°; C2-C3-C4-F5 176°; C3-C4-C6-C7 125°", "relative_energy_kcal_per_mol": 1.27}
{"conformer": "4", "shape": "H9-O1-C2-C3 -51°; O1-C2-C3-C4 76°; C2-C3-C4-F5 -58°; C3-C4-C6-C7 135°", "relative_energy_kcal_per_mol": 1.37}
{"conformer": "5", "shape": "H9-O1-C2-C3 -48°; O1-C2-C3-C4 -63°; C2-C3-C4-F5 -174°; C3-C4-C6-C7 122°", "relative_energy_kcal_per_mol": 1.63}